# Enthalpies of isomers (calculated, isolated molecules, 298.15 K)

## C11H11FO2 (±0.2 kcal/mol)

| isomer | relative enthalpy (kcal/mol) |
| --- | --- |
| O=C(F)/C=C\[C@H](O)Cc1ccccc1 | 0.8 |
| O=C(F)/C=C/[C@H](O)Cc1ccccc1 | 0.0 |

## C6H9NS (±0.18 kcal/mol)

| isomer | relative enthalpy (kcal/mol) |
| --- | --- |
| CC#C/C(CS)=N/C | 4.3 |
| CC#C/C(CS)=N\C | 0.0 |

## C12H21N (±0.6 kcal/mol)

| isomer | relative enthalpy (kcal/mol) |
| --- | --- |
| C1CNC[C@]23CC[C@H]2CCC[C@@H]3C1 | 25.5 |
| C1CC[C@H]2[C@H]3CC[C@H]3CN[C@@H]2CC1 | 25.4 |
| C(=N\C1CCCCC1)/C1CCCC1 | 12.9 |
| C1CC[C@]23CCNC[C@@H]2CC[C@@H]3C1 | 3.5 |
| C1C[C@H]2CCC[C@]23CCNC[C@H]3C1 | 1.4 |
| C1C[C@H]2CC[C@@H]3CCNC[C@H]3[C@H]2C1 | 0.0 |

## C15H12N2O (±0.8 kcal/mol)

| isomer | relative enthalpy (kcal/mol) |
| --- | --- |
| N#Cc1ccc([C@H]2C[N@]2Oc2ccccc2)cc1 | 76.8 |
| N#Cc1ccc([C@H]2N[C@@H]2Oc2ccccc2)cc1 | 45.2 |
| N#Cc1ccc(C(=N)COc2ccccc2)cc1 | 30.6 |
| N#Cc1ccc(CC(=O)Cc2ccncc2)cc1 | 17.8 |
| N#C[C@H](NC(=O)c1ccccc1)c1ccccc1 | 8.2 |
| N#Cc1ccc([C@H](C(N)=O)c2ccccc2)cc1 | 0.0 |